Calculated enthalpies of homolysis (gas phase, 298.15 K, ±1.9 kJ/mol)

Nc1ccc(CF)cc1:

bond: radicals formed | enthalpy of homolysis (kJ/mol)
C-H: Nc1[c]cc(CF)cc1 + hydrogen atom ([H]) | 474
C-H: Nc1c[c]c(CF)cc1 + hydrogen atom ([H]) | 472
C-C: Nc1cc[c]cc1 + [CH2]F | 439
C-N: amino radical ([NH2]) + FCc1cc[c]cc1 | 439
C-F: [CH2]c1ccc(N)cc1 + fluorine atom ([F]) | 414
N-H: [NH]c1ccc(CF)cc1 + hydrogen atom ([H]) | 382
C-H: Nc1ccc([CH]F)cc1 + hydrogen atom ([H]) | 366

Nc1ccc(CO)cc1:

C-H: Nc1[c]cc(CO)cc1 + hydrogen atom ([H]) | 474
C-H: Nc1c[c]c(CO)cc1 + hydrogen atom ([H]) | 471
O-H: Nc1ccc(C[O])cc1 + hydrogen atom ([H]) | 440
C-N: amino radical ([NH2]) + OCc1cc[c]cc1 | 437
C-C: Nc1cc[c]cc1 + [CH2]O | 419
N-H: [NH]c1ccc(CO)cc1 + hydrogen atom ([H]) | 380
C-H: Nc1ccc([CH]O)cc1 + hydrogen atom ([H]) | 350
C-O: [CH2]c1ccc(N)cc1 + hydroxyl radical ([OH]) | 338

Nc1ccc(Cl)cc1:

C-H: Nc1c[c]c(Cl)cc1 + hydrogen atom ([H]) | 478
C-H: Nc1[c]cc(Cl)cc1 + hydrogen atom ([H]) | 474
C-N: amino radical ([NH2]) + Clc1cc[c]cc1 | 437
C-Cl: Nc1cc[c]cc1 + chlorine atom ([Cl]) | 409
N-H: [NH]c1ccc(Cl)cc1 + hydrogen atom ([H]) | 379

Nc1ccc(N)cc1:

C-H: Nc1[c]cc(N)cc1 + hydrogen atom ([H]) | 473
C-N: amino radical ([NH2]) + Nc1cc[c]cc1 | 430
N-H: [NH]c1ccc(N)cc1 + hydrogen atom ([H]) | 360

Nc1ccc(O)cc1:

C-H: Nc1[c]cc(O)cc1 + hydrogen atom ([H]) | 473
C-H: Nc1c[c]c(O)cc1 + hydrogen atom ([H]) | 473
C-O: Nc1cc[c]cc1 + hydroxyl radical ([OH]) | 462
C-N: amino radical ([NH2]) + Oc1cc[c]cc1 | 431
N-H: [NH]c1ccc(O)cc1 + hydrogen atom ([H]) | 367
O-H: Nc1ccc([O])cc1 + hydrogen atom ([H]) | 336

OCc1ccc(O)cc1:

C-H: OCc1c[c]c(O)cc1 + hydrogen atom ([H]) | 479
C-H: OCc1[c]cc(O)cc1 + hydrogen atom ([H]) | 472
C-O: OCc1cc[c]cc1 + hydroxyl radical ([OH]) | 467
O-H: [O]Cc1ccc(O)cc1 + hydrogen atom ([H]) | 440
C-C: [CH2]O + Oc1cc[c]cc1 | 418
O-H: [O]c1ccc(CO)cc1 + hydrogen atom ([H]) | 364
C-H: O[CH]c1ccc(O)cc1 + hydrogen atom ([H]) | 350
C-O: hydroxyl radical ([OH]) + [CH2]c1ccc(O)cc1 | 340

Oc1ccc(Br)cc1:

C-H: Oc1[c]cc(Br)cc1 + hydrogen atom ([H]) | 481
C-H: Oc1c[c]c(Br)cc1 + hydrogen atom ([H]) | 477
C-O: hydroxyl radical ([OH]) + Brc1cc[c]cc1 | 467
O-H: [O]c1ccc(Br)cc1 + hydrogen atom ([H]) | 364
C-Br: Oc1cc[c]cc1 + bromine atom ([Br]) | 346

Oc1ccc(Cl)cc1:

C-H: Oc1c[c]c(Cl)cc1 + hydrogen atom ([H]) | 479
C-H: Oc1[c]cc(Cl)cc1 + hydrogen atom ([H]) | 475
C-O: hydroxyl radical ([OH]) + Clc1cc[c]cc1 | 467
C-Cl: Oc1cc[c]cc1 + chlorine atom ([Cl]) | 407
O-H: [O]c1ccc(Cl)cc1 + hydrogen atom ([H]) | 362